Distorted molecules: computed positions (bohr), relaxed positions (bohr), forces (hartree/bohr, ±0.00018) and work on the way back, half of force times distance (hartree); atoms in the order of the SMILES, hydrogens last

**COC(=O)COS(=O)(=O)c1ccccc1**

atom x y z x0 y0 z0 Fx Fy Fz work
C1 2.730 2.602 3.174 2.975 2.484 3.091 0.1094 -0.1180 0.0532 0.0182
O2 1.008 0.462 3.300 1.067 0.570 3.294 0.0185 0.0462 -0.0077 0.0031
C3 -1.266 1.404 3.197 -1.280 1.457 3.436 -0.0708 0.0267 0.0279 0.0045
O4 -2.111 3.567 3.563 -1.843 3.659 3.504 0.0439 -0.0324 -0.0169 0.0049
C5 -3.227 -0.598 3.211 -3.246 -0.618 3.619 0.0171 0.0140 0.1287 0.0260
O6 -2.442 -2.937 2.622 -2.425 -3.000 2.651 0.0040 -0.0572 -0.0327 0.0014
S7 -3.107 -3.631 -0.216 -2.997 -3.609 -0.239 0.0751 -0.0250 -0.0642 0.0046
O8 -5.463 -2.534 -0.868 -5.462 -2.702 -0.825 -0.0161 -0.0142 0.0060 0.0013
O9 -2.268 -6.227 -0.665 -2.332 -6.188 -0.502 -0.0326 0.0400 0.0221 0.0036
C10 -0.724 -1.772 -2.040 -0.786 -1.729 -1.842 -0.0128 0.0037 0.0231 0.0028
C11 1.739 -2.743 -2.237 1.670 -2.623 -2.135 -0.0361 0.2359 -0.1019 0.0102
C12 3.592 -0.946 -3.345 3.438 -1.101 -3.331 -0.1149 -0.0165 0.0050 0.0102
C13 2.710 1.366 -4.447 2.749 1.284 -4.211 -0.0001 0.0136 0.0305 0.0030
C14 0.227 2.492 -4.002 0.287 2.152 -3.910 0.0340 -0.1629 0.0482 0.0309
C15 -1.486 0.698 -2.681 -1.506 0.639 -2.722 0.0242 0.0257 -0.0361 -0.0003
H16 3.015 3.584 4.885 2.962 3.680 4.759 -0.0143 0.0150 0.0159 0.0001
H17 4.861 1.451 2.976 4.747 1.469 2.931 -0.0590 0.0317 0.0051 0.0035
H18 2.664 3.525 1.566 2.638 3.631 1.421 -0.0186 0.0514 -0.0736 0.0083
H19 -4.917 0.016 2.593 -4.960 0.008 2.677 -0.0534 0.0165 -0.0377 -0.0005
H20 -3.758 -0.842 5.459 -3.652 -0.932 5.610 0.0171 0.0127 -0.0482 -0.0033
H21 2.116 -4.209 -1.433 2.155 -4.482 -1.445 0.0518 -0.1748 0.0851 0.0244
H22 5.309 -1.767 -3.575 5.347 -1.775 -3.590 0.0565 -0.0067 -0.0106 0.0012
H23 4.213 2.540 -5.231 4.131 2.460 -5.145 -0.0074 -0.0010 -0.0039 0.0002
H24 -0.183 4.280 -4.378 -0.246 3.996 -4.604 -0.0201 0.0714 -0.0206 -0.0072
H25 -3.473 1.146 -2.425 -3.435 1.266 -2.495 0.0047 0.0041 0.0030 0.0002

Sum of the work: 0.1512 hartree. Energy above the relaxed shape: 0.1550 hartree

**C=CO[C@@H](/C=C/CC(C)=O)SC**

atom x y z x0 y0 z0 Fx Fy Fz work
C1 0.435 6.393 4.030 0.452 6.416 4.014 0.0164 0.0308 0.0124 0.0004
C2 -1.181 4.845 2.977 -1.261 4.851 3.054 -0.0705 -0.0068 0.0008 0.0028
O3 -0.552 2.616 1.828 -0.563 2.656 1.892 0.0029 0.0138 0.0026 0.0003
C4 -2.622 1.131 1.117 -2.571 1.102 1.095 0.0110 -0.0270 -0.0095 0.0008
C5 -1.587 -0.949 -0.609 -1.547 -0.967 -0.525 0.1115 0.0381 0.0378 0.0035
C6 1.087 -1.396 -0.910 0.901 -1.458 -0.853 -0.1470 -0.0006 0.0006 0.0137
C7 1.838 -3.501 -2.465 1.873 -3.568 -2.479 0.0097 -0.0442 -0.0093 0.0017
C8 3.439 -2.606 -4.577 3.388 -2.480 -4.667 -0.0480 0.0552 -0.0702 0.0079
C9 2.019 -1.430 -6.862 1.896 -1.515 -6.888 -0.0585 -0.0932 0.0479 0.0069
O10 5.642 -2.275 -4.713 5.671 -2.369 -4.582 0.0599 -0.0178 0.0302 0.0037
S11 -4.400 -0.096 3.846 -4.397 -0.176 3.727 0.0026 -0.0062 -0.0121 0.0010
C12 -1.933 -1.902 5.310 -1.900 -1.820 5.351 0.0224 0.0520 0.0273 0.0031
H13 2.433 6.057 3.863 2.445 5.990 3.929 0.0042 -0.0024 0.0026 0.0002
H14 -0.141 8.172 4.994 -0.161 8.150 4.885 0.0010 -0.0207 -0.0127 0.0009
H15 -3.364 5.191 3.083 -3.272 5.214 3.133 0.0448 -0.0055 -0.0020 0.0019
H16 -4.047 2.164 0.084 -3.963 2.210 0.037 -0.0040 0.0098 -0.0029 0.0001
H17 -2.885 -2.094 -1.423 -2.973 -2.147 -1.401 -0.0374 -0.0352 -0.0262 0.0023
H18 2.309 -0.270 0.032 2.297 -0.268 0.054 0.0401 0.0328 0.0247 0.0001
H19 3.128 -4.719 -1.457 3.142 -4.780 -1.401 -0.0005 -0.0105 0.0112 0.0006
H20 0.155 -4.619 -3.132 0.297 -4.687 -3.197 0.0192 0.0122 0.0040 0.0008
H21 1.112 -3.085 -7.834 1.052 -3.116 -7.879 0.0045 0.0099 0.0046 -0.0004
H22 3.091 -0.620 -8.164 3.122 -0.486 -8.168 0.0523 0.0415 -0.0462 0.0037
H23 0.441 -0.392 -6.238 0.355 -0.311 -6.242 -0.0165 0.0211 0.0066 0.0016
H24 -2.690 -2.623 7.075 -2.726 -2.566 7.078 0.0012 0.0003 0.0008 0.0000
H25 -0.318 -0.499 5.715 -0.391 -0.511 5.827 -0.0246 -0.0218 0.0001 0.0010
H26 -1.100 -3.341 4.251 -1.170 -3.365 4.213 0.0034 -0.0256 -0.0229 0.0006

Sum of the work: 0.0592 hartree. Energy above the relaxed shape: 0.0602 hartree

**FC(F)N1C=CCC1**

atom x y z x0 y0 z0 Fx Fy Fz work
F1 4.395 3.199 -0.852 4.174 3.217 -0.778 -0.0700 0.0024 0.0341 0.0090
C2 1.806 3.090 0.664 2.014 3.048 0.575 0.1232 -0.1108 -0.0288 0.0164
F3 2.558 2.268 2.895 2.769 2.447 2.987 0.0149 0.0238 0.0292 0.0050
N4 0.422 1.164 -0.342 0.423 1.237 -0.502 0.1143 -0.0391 -0.0769 0.0048
C5 -1.758 0.805 0.479 -2.094 1.135 0.367 -0.2785 0.0400 0.0477 0.0507
C6 -3.312 -1.387 0.492 -3.060 -1.188 0.229 0.4623 0.0858 -0.0758 0.0768
C7 -1.256 -3.249 -1.001 -1.103 -2.951 -0.861 0.0316 0.0804 0.0777 0.0198
C8 1.585 -1.433 -0.526 1.336 -1.402 -0.588 -0.1565 0.0039 0.0445 0.0182
H9 1.051 4.755 0.557 1.103 4.888 0.661 -0.0393 0.0996 0.0010 0.0057
H10 -3.248 2.988 0.616 -3.013 2.860 0.949 0.0520 -0.0618 0.0067 0.0112
H11 -4.852 -1.740 0.605 -4.988 -1.682 0.647 -0.3407 -0.0621 0.0313 0.0220
H12 -0.716 -4.821 0.033 -0.976 -4.754 0.117 -0.0003 -0.0382 0.0142 -0.0006
H13 -1.565 -3.577 -2.882 -1.516 -3.342 -2.845 -0.0110 -0.0054 -0.0466 -0.0018
H14 2.734 -1.811 -1.857 2.651 -1.653 -2.142 0.0827 -0.0101 -0.0999 0.0100
H15 2.227 -2.045 1.202 2.281 -1.859 1.188 0.0154 -0.0086 0.0418 -0.0007

Sum of the work: 0.2465 hartree. Energy above the relaxed shape: 0.2470 hartree

**COC(=O)[C@@H]1C[C@@H]1/C=C/c1cccs1**

atom x y z x0 y0 z0 Fx Fy Fz work
C1 -2.064 -1.624 7.638 -2.104 -1.614 7.592 -0.0345 0.0045 -0.0127 0.0010
O2 -3.467 -0.156 5.675 -3.459 -0.252 5.687 0.0198 -0.0300 0.0202 0.0016
C3 -3.285 -1.315 3.416 -3.327 -1.281 3.372 -0.0410 0.0625 -0.0171 0.0023
O4 -2.165 -3.185 2.932 -2.191 -3.207 2.918 0.0165 -0.0282 -0.0002 0.0001
C5 -4.757 0.344 1.533 -4.724 0.262 1.510 0.0406 -0.0654 -0.0208 0.0036
C6 -5.548 -0.944 -0.951 -5.496 -0.966 -0.929 0.0083 -0.0069 0.0095 0.0004
C7 -3.432 0.922 -0.969 -3.413 0.944 -0.983 0.0045 0.0023 0.0002 0.0001
C8 -0.786 0.199 -1.505 -0.790 0.182 -1.495 0.0077 0.0000 -0.0014 0.0000
C9 0.911 1.761 -2.669 0.874 1.705 -2.647 -0.0313 -0.0216 0.0185 0.0014
C10 3.439 1.096 -3.217 3.480 1.078 -3.225 0.0477 -0.0003 -0.0132 0.0010
C11 5.267 2.613 -4.445 5.201 2.594 -4.437 -0.0504 -0.0086 0.0218 0.0018
C12 7.611 1.484 -4.665 7.612 1.447 -4.720 0.0230 -0.0040 -0.0143 0.0005
C13 7.658 -0.903 -3.726 7.684 -0.928 -3.717 0.0064 -0.0221 0.0121 0.0004
S14 4.814 -1.796 -2.391 4.838 -1.779 -2.427 0.0015 0.0146 -0.0086 0.0003
H15 -0.117 -1.567 7.141 -0.096 -1.635 7.155 0.0141 -0.0037 -0.0003 0.0003
H16 -2.831 -3.576 7.687 -2.784 -3.548 7.708 0.0088 0.0141 -0.0004 0.0004
H17 -2.462 -0.633 9.378 -2.456 -0.610 9.340 0.0014 0.0004 0.0021 0.0000
H18 -5.878 1.727 2.293 -5.924 1.703 2.309 -0.0245 0.0297 0.0167 0.0003
H19 -7.392 -0.467 -1.702 -7.309 -0.450 -1.707 0.0050 0.0012 -0.0011 0.0002
H20 -4.913 -2.906 -1.225 -4.943 -2.919 -1.138 -0.0076 0.0102 0.0064 0.0003
H21 -3.878 2.754 -1.645 -3.912 2.807 -1.665 -0.0051 0.0152 -0.0061 0.0006
H22 -0.240 -1.710 -0.866 -0.239 -1.696 -0.892 0.0002 0.0115 -0.0062 0.0002
H23 0.370 3.629 -3.220 0.289 3.581 -3.229 -0.0054 0.0087 -0.0028 0.0000
H24 4.700 4.453 -5.066 4.735 4.468 -5.097 0.0039 0.0074 -0.0043 0.0002
H25 9.204 2.324 -5.644 9.209 2.337 -5.620 -0.0018 -0.0007 0.0039 0.0000
H26 9.228 -2.249 -3.652 9.253 -2.224 -3.663 -0.0078 0.0092 -0.0018 0.0000

Sum of the work: 0.0170 hartree. Energy above the relaxed shape: 0.0171 hartree

**CC(=O)N[C@@](O)(C#N)C[S@@](C)=O**

atom x y z x0 y0 z0 Fx Fy Fz work
C1 -3.052 1.861 4.855 -2.910 1.793 4.770 0.6150 0.1941 -0.2080 0.0459
C2 -3.251 1.082 2.035 -3.066 1.201 2.000 0.1894 -0.0345 0.1025 0.0137
O3 -4.698 1.777 0.667 -4.801 1.940 0.658 -0.1668 0.0647 -0.1122 0.0144
N4 -1.119 -0.086 0.940 -1.157 -0.217 1.036 0.0015 0.0068 0.1303 0.0058
C5 -1.162 -0.676 -1.424 -1.120 -0.774 -1.635 -0.0312 -0.0029 -0.1253 0.0127
O6 -3.567 -2.213 -2.287 -3.390 -1.814 -2.482 -0.0043 0.1118 0.0133 0.0206
C7 -0.514 1.613 -3.052 -0.593 1.587 -3.094 -0.1481 -0.3866 0.2547 0.0055
N8 -0.069 3.171 -4.101 -0.086 3.351 -4.278 0.1138 0.3836 -0.2581 0.0564
C9 0.718 -2.482 -2.117 0.898 -2.761 -2.213 0.0602 -0.0832 -0.0749 0.0206
S10 3.843 -2.762 -0.865 3.940 -2.591 -0.649 -0.0138 0.0759 0.1061 0.0173
C11 4.667 0.549 -1.383 4.973 0.491 -1.597 0.1605 -0.1361 -0.1648 0.0461
O12 3.452 -2.461 2.274 3.433 -2.443 2.125 0.0086 -0.0221 -0.0781 0.0055
H13 -2.543 3.944 4.770 -2.741 3.830 4.981 -0.0236 -0.0244 0.0041 0.0042
H14 -4.345 1.399 5.240 -4.666 1.210 5.667 -0.5688 -0.1860 0.2126 0.1543
H15 -1.215 1.066 5.767 -1.319 0.875 5.687 -0.0437 0.0024 -0.0125 0.0025
H16 0.437 -0.786 1.860 0.298 -0.871 2.108 -0.0070 -0.0006 0.0155 0.0024
H17 -4.799 -0.576 -2.147 -4.683 -0.618 -1.955 0.0322 -0.0657 -0.0053 0.0027
H18 -0.107 -4.321 -1.649 0.132 -4.574 -1.601 0.0039 -0.0024 -0.0054 0.0006
H19 1.332 -2.514 -4.364 1.243 -2.846 -4.241 -0.0281 0.0019 0.0543 0.0043
H20 6.657 1.051 -1.096 6.880 0.677 -0.855 0.0029 -0.0221 0.0238 0.0073
H21 3.853 1.953 -0.798 3.754 1.928 -0.784 -0.1169 0.1384 0.0696 0.0045
H22 5.211 0.898 -3.760 4.988 0.622 -3.648 -0.0357 -0.0130 0.0577 0.0090

Sum of the work: 0.4565 hartree. Energy above the relaxed shape: 0.3984 hartree